Heats of reaction (computed, isolated molecules, 298.15 K, ±0.8 kcal/mol)

reaction: reaction enthalpy (kcal/mol), ΔG (kcal/mol)
C=CCC=Cc1cccc(C(F)(F)F)c1 + Cl ⇌ FC(F)(F)c1cccc(C=CCCCCl)c1: -15.7, -4.4
C=CCC=Cc1cccc(C(F)(F)F)c1 + [H][H] ⇌ CCCC=Cc1cccc(C(F)(F)F)c1: -30.5, -22.0
C=CCC=Cc1cccc(C(F)(F)F)c1 + O ⇌ C=CCC(O)Cc1cccc(C(F)(F)F)c1: -10.0, 2.2
C=CCC=Cc1cccc(C(F)(F)F)c1 + BrBr ⇌ FC(F)(F)c1cccc(C=CCC(Br)CBr)c1: -30.7, -18.0
C=CCC=Cc1cccc(C(F)(F)F)c1 + O[N+](=O)[O-] ⇌ C=CCC=Cc1ccc([N+](=O)[O-])c(C(F)(F)F)c1 + O: -22.3, -20.5
C=CCC=Cc1cccc(C(F)(F)F)c1 + [H][H] ⇌ C=CCCCc1cccc(C(F)(F)F)c1: -27.3, -17.7
C=CCC=Cc1cccc(C(F)(F)F)c1 + C=CC=C ⇌ C=CCC1CC=CCC1c1cccc(C(F)(F)F)c1: -37.8, -22.5
C=CCC=Cc1cccc(C(F)(F)F)c1 + Br ⇌ FC(F)(F)c1cccc(C=CCCCBr)c1: -18.1, -6.4
C=CCC=Cc1cccc(C2CC2)c1 + Cl ⇌ C=CCC(Cl)Cc1cccc(C2CC2)c1: -12.7, -1.7
C=CCC=Cc1cccc(C2CC2)c1 + ClCl ⇌ C=CCC=Cc1cc(Cl)cc(C2CC2)c1 + Cl: -29.9, -29.3
C=CCC=Cc1cccc(C2CC2)c1 + ClCl ⇌ C=CCC=Cc1cccc(C2CC2)c1Cl + Cl: -28.4, -27.6
C=CCC=Cc1cccc(C2CC2)c1 + ClCl ⇌ C=CC(Cl)C=Cc1cccc(C2CC2)c1 + Cl: -29.7, -28.8
C=CCC=Cc1cccc(C2CC2)c1 + Br ⇌ CC(Br)CC=Cc1cccc(C2CC2)c1: -19.5, -8.1
C=CCC=Cc1cccc(C2CC2)c1 + Cl ⇌ ClCCCC=Cc1cccc(C2CC2)c1: -14.9, -3.6
C=CCC=Cc1cccc(C2CC2)c1 + C=CC=C ⇌ C1=CCC(CC=Cc2cccc(C3CC3)c2)CC1: -40.1, -24.5
C=CCC=Cc1cccc(C2CC2)c1 + Br ⇌ BrCCCC=Cc1cccc(C2CC2)c1: -17.2, -5.6